## Bond strengths, computed (gas phase, 298.15 K, some bonds left out, machine-learned potential, ±0.6 kcal/mol)

### CN=C(Cc1ccncc1)C(=O)O

bond: radicals formed, bond dissociation enthalpy (kcal/mol)
C-N: [CH3] (methyl radical) + [N]=C(Cc1ccncc1)C(=O)O, 78.2
C-C: CN=[C]C(=O)O + [CH2]c1ccncc1, 80.5
C-H: [CH2]N=C(Cc1ccncc1)C(=O)O + [H] (hydrogen atom), 86.0
C-H: CN=C([CH]c1ccncc1)C(=O)O + [H] (hydrogen atom), 88.4
C-C: CN=[C]Cc1ccncc1 + O=[C]O, 90.4
C-C: [CH2]C(=NC)C(=O)O + [c]1ccncc1, 91.5
C-H: CN=C(Cc1c[c]ncc1)C(=O)O + [H] (hydrogen atom), 107.2
C-O: CN=C([C]=O)Cc1ccncc1 + [OH] (hydroxyl radical), 110.6
C-H: CN=C(Cc1[c]cncc1)C(=O)O + [H] (hydrogen atom), 112.8

### CN=C(Cc1ccncc1)[Si](C)(C)C

C-N: [CH3] (methyl radical) + C[Si](C)(C)C(=[N])Cc1ccncc1, 64.9
C-C: CN=[C][Si](C)(C)C + [CH2]c1ccncc1, 67.2
C-Si: CN=[C]Cc1ccncc1 + C[Si](C)C, 83.8
C-H: CN=C([CH]c1ccncc1)[Si](C)(C)C + [H] (hydrogen atom), 84.1
C-H: [CH2]N=C(Cc1ccncc1)[Si](C)(C)C + [H] (hydrogen atom), 86.3
C-Si: CN=C(Cc1ccncc1)[Si](C)C + [CH3] (methyl radical), 89.5
C-C: [CH2]C(=NC)[Si](C)(C)C + [c]1ccncc1, 91.1
C-H: [CH2][Si](C)(C)C(Cc1ccncc1)=NC + [H] (hydrogen atom), 100.7
C-H: CN=C(Cc1c[c]ncc1)[Si](C)(C)C + [H] (hydrogen atom), 107.2
C-H: CN=C(Cc1[c]cncc1)[Si](C)(C)C + [H] (hydrogen atom), 113.4

### CN=C(Cl)Cc1ccc(C(F)(F)F)cc1

C-N: [CH3] (methyl radical) + [N]=C(Cl)Cc1ccc(C(F)(F)F)cc1, 80.4
C-C: CN=[C]Cl + [CH2]c1ccc(C(F)(F)F)cc1, 81.0
C-Cl: CN=[C]Cc1ccc(C(F)(F)F)cc1 + [Cl] (chlorine atom), 87.6
C-H: [CH2]N=C(Cl)Cc1ccc(C(F)(F)F)cc1 + [H] (hydrogen atom), 89.0
C-C: [CH2]C(Cl)=NC + FC(F)(F)c1cc[c]cc1, 94.7
C-C: CN=C(Cl)Cc1cc[c]cc1 + F[C](F)F, 110.8
C-H: CN=C(Cl)Cc1[c]cc(C(F)(F)F)cc1 + [H] (hydrogen atom), 113.6
C-H: CN=C(Cl)Cc1c[c]c(C(F)(F)F)cc1 + [H] (hydrogen atom), 114.1
C-F: CN=C(Cl)Cc1ccc([C](F)F)cc1 + [F] (fluorine atom), 119.2